**Proton affinities (calculated, gas phase, 298.15 K, ±0.03 eV)**

C#CCC(Cc1ccn[nH]1)(C1CCCCC1C)N1CCSC1

| ion formed | atom | proton affinity (eV) |
| --- | --- | --- |
| C#CCC(Cc1cc[nH+][nH]1)(C1CCCCC1C)N1CCSC1 | N | 9.959 |
| C#CCC(Cc1ccn[nH]1)(C1CCCCC1C)[NH+]1CCSC1 | N | 9.886 |
| C#CCC(Cc1ccn[nH]1)(C1CCCCC1C)N1CC[SH+]C1 | S | 8.748 |

C#CCC1CCCCOC1

| ion formed | atom | proton affinity (eV) |
| --- | --- | --- |
| C#CCC1CCCC[OH+]C1 | O | 9.026 |